Computed positions (nm), relaxed positions (nm), forces (kJ/mol/nm, ±9) and work on the way back, half of force times distance (kJ/mol), distorted molecules. Atoms in the order of the SMILES, hydrogens last

# O=C(O)N(c1ccncc1)C1CCC1

26
positions, relaxed positions, forces, work
O 0.1863 0.2421 -0.1312 0.1888 0.2392 -0.1325 1581 446 -502 1.7
C 0.0809 0.2103 -0.0857 0.0808 0.2093 -0.0867 -1060 -651 162 0.3
O -0.0246 0.2933 -0.0808 -0.0230 0.2960 -0.0813 491 2026 -634 3.3
N 0.0474 0.0888 -0.0384 0.0476 0.0882 -0.0343 -589 -1614 1122 2.7
C -0.0872 0.0632 0.0125 -0.0844 0.0613 0.0121 2508 187 128 3.3
C -0.1808 0.0200 -0.0735 -0.1841 0.0216 -0.0761 -3103 -529 -1928 7.2
C -0.3135 -0.0037 -0.0239 -0.3103 -0.0063 -0.0251 1031 -393 -362 2.4
N -0.3444 0.0028 0.1061 -0.3418 0.0025 0.1044 -430 -147 -1375 0.6
C -0.2456 0.0383 0.1855 -0.2449 0.0409 0.1876 149 435 1993 2.7
C -0.1167 0.0695 0.1477 -0.1154 0.0712 0.1470 131 203 -232 0.3
C 0.1460 -0.0229 -0.0353 0.1460 -0.0186 -0.0357 43 1481 -411 3.3
C 0.1733 -0.1024 0.0930 0.1736 -0.1006 0.0916 607 116 -504 0.5
C 0.2011 -0.2238 0.0012 0.2009 -0.2211 -0.0013 147 105 -334 0.5
C 0.1177 -0.1542 -0.1090 0.1165 -0.1504 -0.1098 304 372 193 0.4
H 0.0147 0.3774 -0.1190 0.0112 0.3776 -0.1193 -863 -1227 635 1.3
H -0.1652 0.0112 -0.1839 -0.1637 0.0135 -0.1818 92 120 1180 1.4
H -0.3917 -0.0368 -0.0932 -0.3901 -0.0371 -0.0914 268 240 338 0.5
H -0.2721 0.0465 0.2919 -0.2720 0.0480 0.2921 159 -113 -435 -0.1
H -0.0422 0.1012 0.2186 -0.0406 0.1027 0.2184 10 9 123 0.0
H 0.2376 0.0252 -0.0735 0.2378 0.0261 -0.0729 -261 -377 191 -0.1
H 0.0830 -0.1183 0.1470 0.0821 -0.1169 0.1485 -670 -91 557 0.7
H 0.2530 -0.0663 0.1576 0.2524 -0.0661 0.1580 -87 -42 71 0.0
H 0.1671 -0.3216 0.0333 0.1676 -0.3189 0.0323 100 -29 93 -0.1
H 0.3063 -0.2266 -0.0288 0.3058 -0.2266 -0.0298 -177 -145 141 0.0
H 0.0137 -0.1792 -0.1041 0.0115 -0.1779 -0.1004 -587 -254 173 0.8
H 0.1496 -0.1588 -0.2115 0.1473 -0.1578 -0.2139 206 -127 -381 0.2

Sum of the work: 33.9 kJ/mol. Energy above the relaxed shape: 34.0 kJ/mol

# C=C/C=C(/C(=O)S(C)(=O)=O)c1ccc(F)cc1

28
positions, relaxed positions, forces, work
C 0.0009 0.3473 -0.1646 0.0040 0.3488 -0.1599 -168 2193 1469 4.8
C 0.0008 0.2203 -0.1420 0.0082 0.2158 -0.1426 960 -2184 -888 8.7
C -0.0147 0.1588 -0.0180 -0.0183 0.1560 -0.0136 -1360 1691 649 1.5
C -0.0137 0.0292 0.0114 -0.0112 0.0236 0.0143 -622 348 1018 -0.3
C -0.0594 -0.0096 0.1369 -0.0486 -0.0257 0.1477 1073 -7535 5021 93.6
O -0.0497 -0.1550 0.1915 -0.0509 -0.1415 0.1816 -696 7158 -3152 64.3
S -0.0939 0.0990 0.2752 -0.0968 0.0975 0.2772 -10503 -3517 -1695 16.2
C -0.1350 0.0045 0.4146 -0.1262 -0.0080 0.4153 3974 -7641 -2921 64.2
O 0.0101 0.1735 0.3135 0.0173 0.1798 0.3057 6470 5039 1196 34.5
O -0.2304 0.1520 0.2394 -0.2208 0.1583 0.2383 3143 -153 5 14.6
C 0.0259 -0.0672 -0.0791 0.0344 -0.0786 -0.0828 2539 -5955 -4551 53.2
C 0.1556 -0.0681 -0.1407 0.1603 -0.0674 -0.1421 604 1657 263 1.8
C 0.2150 -0.1593 -0.2370 0.2048 -0.1619 -0.2338 -7226 298 4210 43.2
C 0.1313 -0.2630 -0.2657 0.1215 -0.2678 -0.2645 536 -1114 -1078 -0.6
F 0.1759 -0.3636 -0.3485 0.1636 -0.3596 -0.3529 -559 906 579 4.0
C 0.0055 -0.2735 -0.2110 -0.0034 -0.2829 -0.2070 -2620 -1700 875 21.4
C -0.0489 -0.1902 -0.1170 -0.0462 -0.1878 -0.1153 9714 5245 -3981 16.0
H -0.0101 0.4107 -0.0807 -0.0181 0.4148 -0.0771 -261 801 703 4.0
H 0.0201 0.3958 -0.2537 0.0224 0.3935 -0.2564 190 436 -1782 2.1
H 0.0232 0.1562 -0.2205 0.0304 0.1506 -0.2261 248 -1151 -1500 8.3
H -0.0604 0.2239 0.0516 -0.0482 0.2249 0.0644 -47 649 1125 7.2
H -0.0245 -0.0738 0.4352 -0.0351 -0.0613 0.4403 -3086 2586 -254 31.9
H -0.2053 -0.0802 0.3903 -0.2071 -0.0763 0.3921 349 1382 283 2.6
H -0.1560 0.0611 0.4936 -0.1545 0.0603 0.4953 -799 2387 2839 0.9
H 0.2185 0.0165 -0.1071 0.2243 0.0157 -0.1156 -131 -461 -393 1.5
H 0.2990 -0.1486 -0.2814 0.3020 -0.1547 -0.2801 5476 873 -2357 4.0
H -0.0679 -0.3559 -0.2228 -0.0647 -0.3676 -0.2337 1305 -24 -728 6.2
H -0.1210 -0.2045 -0.0640 -0.1432 -0.1986 -0.0689 -8504 -2212 5044 75.5

Sum of the work: 585.4 kJ/mol. Energy above the relaxed shape: 659.3 kJ/mol